# Bond lengths and angles (calculated, gas phase, atoms numbered as in the SMILES, hydrogens last)

## CC/C=C/c1cccc(Cl)c1

bond     length (Å)
C1-C2    1.527
C2-C3    1.495
C3=C4    1.337
C4-C5    1.468
C5:C6    1.397
C6:C7    1.390
C7:C8    1.388
C8:C9    1.390
C9-Cl10  1.734
C9:C11   1.384
C11:C5   1.399

angle        value (degrees)
C1-C2-C3     112.1
C2-C3-C4     124.1
C3-C4-C5     126.6
C4-C5-C6     119.0
C4-C5-C11    122.6
C6-C5-C11    118.5
C5-C6-C7     121.0
C6-C7-C8     120.5
C7-C8-C9     118.4
C8-C9-Cl10   119.1
C8-C9-C11    121.9
Cl10-C9-C11  119.1
C9-C11-C5    119.8

## CC/C=C\c1cccc(Cl)c1

bond     length (Å)
C1-C2    1.528
C2-C3    1.497
C3=C4    1.340
C4-C5    1.473
C5:C6    1.398
C6:C7    1.388
C7:C8    1.390
C8:C9    1.388
C9-Cl10  1.733
C9:C11   1.387
C11:C5   1.397

angle        value (degrees)
C1-C2-C3     112.2
C2-C3-C4     127.9
C3-C4-C5     127.4
C4-C5-C6     119.3
C4-C5-C11    122.2
C6-C5-C11    118.6
C5-C6-C7     120.9
C6-C7-C8     120.5
C7-C8-C9     118.4
C8-C9-Cl10   119.3
C8-C9-C11    121.7
Cl10-C9-C11  119.0
C9-C11-C5    119.8

## CC(=O)c1nc(C2CC2)cc([N+](=O)[O-])n1

bond     length (Å)
C1-C2    1.501
C2=O3    1.207
C2-C4    1.519
C4:N5    1.329
N5:C6    1.336
C6-C7    1.468
C7-C8    1.514
C8-C9    1.486
C6:C10   1.401
C10:C11  1.375
C11-N12  1.491
N12=O13  1.213
N12-O14  1.224
C11:N15  1.315
N15:C4   1.335
C9-C7    1.515

angle      value (degrees)
C1-C2-O3   123.5
C1-C2-C4   116.7
O3-C2-C4   119.7
C2-C4-N5   117.3
C2-C4-N15  116.3
N5-C4-N15  126.4
C4-N5-C6   117.5
N5-C6-C7   117.9
N5-C6-C10  120.9
C7-C6-C10  121.3
C6-C7-C8   118.3
C6-C7-C9   118.2
C8-C7-C9   58.7
C7-C8-C9   60.6

## C=CC[C@@H]1C=CCC[C@H]1[S@](C)=O

bond     length (Å)
C1=C2    1.332
C2-C3    1.496
C3-C4    1.541
C4-C5    1.502
C5=C6    1.335
C6-C7    1.499
C7-C8    1.526
C8-C9    1.525
C9-S10   1.829
S10-C11  1.797
S10=O12  1.486
C9-C4    1.529

angle       value (degrees)
C1-C2-C3    124.4
C2-C3-C4    112.8
C3-C4-C5    110.7
C3-C4-C9    111.6
C5-C4-C9    111.3
C4-C5-C6    124.3
C5-C6-C7    123.5
C6-C7-C8    111.6
C7-C8-C9    111.8
C8-C9-S10   111.9
C8-C9-C4    111.6
S10-C9-C4   107.4
C9-S10-C11  96.7
C9-S10-O12  106.0

## NCN1CCN(O)CC1

bond   length (Å)
N1-C2  1.441
C2-N3  1.461
N3-C4  1.456
C4-C5  1.516
C5-N6  1.457
N6-O7  1.440
N6-C8  1.457
C8-C9  1.516
C9-N3  1.455

angle     value (degrees)
N1-C2-N3  115.2
C2-N3-C4  110.4
C2-N3-C9  111.9
C4-N3-C9  109.4
N3-C4-C5  110.3
C4-C5-N6  108.7
C5-N6-O7  106.1
C5-N6-C8  109.3
O7-N6-C8  106.0
N6-C8-C9  108.9
C8-C9-N3  110.4

## C#CC[C@@](N)(O)CC(C)C

bond    length (Å)
C1#C2   1.206
C2-C3   1.460
C3-C4   1.536
C4-N5   1.436
C4-O6   1.433
C4-C7   1.530
C7-C8   1.530
C8-C9   1.526
C8-C10  1.524

angle      value (degrees)
C1-C2-C3   177.0
C2-C3-C4   112.0
C3-C4-N5   107.5
C3-C4-O6   108.8
C3-C4-C7   112.8
N5-C4-O6   107.9
N5-C4-C7   111.2
O6-C4-C7   108.5
C4-C7-C8   118.7
C7-C8-C9   108.7
C7-C8-C10  113.7
C9-C8-C10  110.0